Computed bonds broken and formed (gas phase, 298.15 K, bond dissociation enthalpies in kJ/mol, ±1.9 kJ/mol):

CC(C)CC(C)F + [H][H] (hydrogen) → CC(C)CCF + C (methane)
Broken: C-C in CC(C)CC(C)F 384.7, H-H in [H][H] (hydrogen) 435.4
Formed: C-H in CC(C)CCF 412.3, C-H in C (methane) 438.0
ΔH = 820.1 - 850.3 = -30.2 kJ/mol

C=CCC(C)OOC + C (methane) → CCC(C)OOC + C=C (ethylene)
Broken: C-C in C=CCC(C)OOC 424.9, C-H in C (methane) 438.0
Formed: C-C in CCC(C)OOC 379.4, C-H in C=C (ethylene) 462.1
ΔH = 862.9 - 841.5 = 21.4 kJ/mol